Geometry and vibrations, calculated (isolated molecules, Å, at the energy minimum)

C#Cc1cc(F)nc2c(Cl)nncc12, C9H3ClFN3

Harmonic vibrations (cm^-1): 58, 116, 126, 162, 182, 202, 304, 338, 363, 402, 414, 454, 498, 517, 546, 591, 634, 660, 674, 677, 710, 733, 818, 872, 901, 902, 943, 982, 1045, 1131, 1205, 1242, 1295, 1372, 1392, 1403, 1445, 1479, 1594, 1627, 1635, 2174, 3191, 3232, 3455
Zero-point energy: 2.771 eV
Entropy at 298.15 K (vibrations below 60 cm^-1 counted as 60): 432.3 J/(mol K)
Rotational constants (GHz): 0.880, 0.545, 0.337

17
C#Cc1cc(F)nc2c(Cl)nncc12
C -2.519 0.008 2.425
C -1.681 -0.265 1.602
C -0.685 -0.575 0.629
C -0.398 -1.875 0.289
C 0.600 -2.091 -0.683
F 0.856 -3.355 -0.993
N 1.291 -1.191 -1.300
C 1.010 0.093 -0.967
C 1.705 1.181 -1.578
Cl 2.909 0.840 -2.749
N 1.489 2.437 -1.308
N 0.546 2.783 -0.388
C -0.133 1.843 0.217
C 0.047 0.460 -0.023
H -3.259 0.240 3.151
H -0.909 -2.712 0.738
H -0.868 2.179 0.938

C#Cc1cc(N(C)C)nc(CO)n1, C9H11N3O

Harmonic vibrations (cm^-1): 55, 69, 78, 101, 113, 124, 143, 167, 202, 246, 284, 345, 377, 409, 414, 442, 525, 557, 589, 607, 658, 662, 696, 698, 774, 847, 882, 959, 997, 1040, 1060, 1090, 1123, 1140, 1158, 1188, 1242, 1257, 1278, 1306, 1323, 1392, 1443, 1450, 1466, 1482, 1490, 1502, 1509, 1515, 1520, 1563, 1586, 1636, 2176, 3017, 3032, 3033, 3069, 3092, 3119, 3150, 3161, 3242, 3462, 3724
Zero-point energy: 5.211 eV
Entropy at 298.15 K (vibrations below 60 cm^-1 counted as 60): 483.8 J/(mol K)
Rotational constants (GHz): 0.877, 0.714, 0.397

24
C#Cc1cc(N(C)C)nc(CO)n1
C 1.075 2.377 -3.781
C 0.657 1.664 -2.903
C 0.184 0.830 -1.833
C 0.840 0.849 -0.614
C 0.332 0.011 0.396
N 0.900 -0.080 1.621
C 0.218 -0.821 2.667
C 1.960 0.837 1.987
N -0.755 -0.743 0.159
C -1.296 -0.676 -1.054
C -2.505 -1.545 -1.287
O -2.889 -2.256 -0.137
N -0.894 0.066 -2.080
H 1.428 3.002 -4.562
H 1.693 1.490 -0.471
H 0.901 -0.942 3.502
H -0.681 -0.304 3.011
H -0.073 -1.800 2.300
H 1.613 1.873 2.027
H 2.335 0.559 2.966
H 2.786 0.773 1.280
H -2.269 -2.235 -2.101
H -3.321 -0.906 -1.628
H -2.237 -2.025 0.537